**Reaction enthalpies from bond strengths (calculated, gas phase, 298.15 K, bond dissociation enthalpies in kcal/mol, ±0.5 kcal/mol)**

CN(C)CNCC1CC1 + bromine (BrBr) -> CN(C)CNCBr + bromocyclopropane (BrC1CC1)
Broken: C-C in CN(C)CNCC1CC1 91.5, Br-Br in bromine (BrBr) 46.0
Formed: C-Br in CN(C)CNCBr 68.7, C-Br in bromocyclopropane (BrC1CC1) 77.5
ΔH = 137.5 - 146.2 = -8.7 kcal/mol